Computed conformers of c1ccc2c(CS[C@@H]3CCCCCNC3)nsc2c1 (isolated molecules, atoms numbered as in the SMILES, hydrogens last, from a machine-learned potential, ±0.4 kJ/mol)

conformer	shape	relative energy (kJ/mol)
1	C4-C5-C6-S7 68°; C5-C6-S7-C8 57°; C6-S7-C8-C9 -96°	0.00
2	C4-C5-C6-S7 69°; C5-C6-S7-C8 60°; C6-S7-C8-C9 -170°	6.41
3	C4-C5-C6-S7 72°; C5-C6-S7-C8 59°; C6-S7-C8-C9 -92°	6.43
4	C4-C5-C6-S7 -68°; C5-C6-S7-C8 -52°; C6-S7-C8-C9 -68°	6.54
5	C4-C5-C6-S7 67°; C5-C6-S7-C8 51°; C6-S7-C8-C9 -171°	8.46